Computed conformers (isolated molecules, atoms numbered as in the SMILES, hydrogens last, ±0.1 kcal/mol)

C#C/C=C\C(=C)C1CC1

| conformer | shape | ΔE (kcal/mol) |
| --- | --- | --- |
| 1 | C3-C4-C5-C6 -179°; C4-C5-C7-C8 157° | 0.00 |
| 2 | C3-C4-C5-C6 34°; C4-C5-C7-C8 -156° | 1.55 |
| 3 | C3-C4-C5-C6 -32°; C4-C5-C7-C8 -154° | 1.81 |

C#C/C=C/C(=C)CC(=O)O

| conformer | shape | ΔE (kcal/mol) |
| --- | --- | --- |
| 1 | C3-C4-C5-C6 179°; C4-C5-C7-C8 -68°; C5-C7-C8-O9 119°; C7-C8-O10-H18 180° | 0.00 |
| 2 | C3-C4-C5-C6 -179°; C4-C5-C7-C8 71°; C5-C7-C8-O9 29°; C7-C8-O10-H18 -177° | 0.43 |
| 3 | C3-C4-C5-C6 -178°; C4-C5-C7-C8 173°; C5-C7-C8-O9 89°; C7-C8-O10-H18 179° | 1.01 |
| 4 | C3-C4-C5-C6 -37°; C4-C5-C7-C8 66°; C5-C7-C8-O9 -2°; C7-C8-O10-H18 180° | 2.77 |
| 5 | C3-C4-C5-C6 177°; C4-C5-C7-C8 71°; C5-C7-C8-O9 -143°; C7-C8-O10-H18 -6° | 2.87 |

C#C/C=C\C(=C)CC(=O)O

| conformer | shape | ΔE (kcal/mol) |
| --- | --- | --- |
| 1 | C3-C4-C5-C6 -177°; C4-C5-C7-C8 71°; C5-C7-C8-O9 9°; C7-C8-O10-H18 -179° | 0.00 |
| 2 | C3-C4-C5-C6 180°; C4-C5-C7-C8 -73°; C5-C7-C8-O9 173°; C7-C8-O10-H18 -180° | 0.61 |
| 3 | C3-C4-C5-C6 177°; C4-C5-C7-C8 -174°; C5-C7-C8-O9 -89°; C7-C8-O10-H18 -179° | 1.50 |
| 4 | C3-C4-C5-C6 -36°; C4-C5-C7-C8 65°; C5-C7-C8-O9 -4°; C7-C8-O10-H18 180° | 2.20 |

C#C/C=C/C(=C)CC(C)=O

| conformer | shape | ΔE (kcal/mol) |
| --- | --- | --- |
| 1 | C3-C4-C5-C6 179°; C4-C5-C7-C8 -66°; C5-C7-C8-C9 -53° | 0.00 |
| 2 | C3-C4-C5-C6 -180°; C4-C5-C7-C8 73°; C5-C7-C8-C9 -165° | 1.50 |
| 3 | C3-C4-C5-C6 -177°; C4-C5-C7-C8 167°; C5-C7-C8-C9 -81° | 1.60 |
| 4 | C3-C4-C5-C6 -32°; C4-C5-C7-C8 70°; C5-C7-C8-C9 87° | 3.32 |
| 5 | C3-C4-C5-C6 -33°; C4-C5-C7-C8 -59°; C5-C7-C8-C9 -60° | 3.39 |